Conformers, calculated (gas phase, atoms numbered as in the SMILES, hydrogens last, ±0.4 kJ/mol)

C[C@H](N)CS:

| conformer | shape | energy above the lowest (kJ/mol) |
| --- | --- | --- |
| 1 | C1-C2-N3-H10 62°; C1-C2-C4-S5 -178°; C2-C4-S5-H14 67° | 0.0 |
| 2 | C1-C2-N3-H10 -52°; C1-C2-C4-S5 -171°; C2-C4-S5-H14 -46° | 3.3 |

C[C@H](N)C[N+](=O)[O-]:

| conformer | shape | energy above the lowest (kJ/mol) |
| --- | --- | --- |
| 1 | C1-C2-N3-H12 -65°; C1-C2-C4-N5 50°; C2-C4-N5-O6 -115°; hydrogen bond N3-H···O7 2.27 Å | 0.0 |
| 2 | C1-C2-N3-H12 47°; C1-C2-C4-N5 -66°; C2-C4-N5-O6 -73° | 0.1 |
| 3 | C1-C2-N3-H12 178°; C1-C2-C4-N5 56°; C2-C4-N5-O6 -101° | 0.4 |
| 4 | C1-C2-N3-H12 54°; C1-C2-C4-N5 69°; C2-C4-N5-O6 -75° | 5.8 |